Calculated conformers (gas phase, atoms numbered as in the SMILES, hydrogens last, machine-learned potential, ±0.1 kcal/mol)

C[C@H]1NCCC[C@H]1CN[C@H]1CCC[C@H]2CCCN[C@H]2C1

| conformer | shape | relative energy (kcal/mol) |
| --- | --- | --- |
| 1 | C6-C7-C8-N9 -67°; C7-C8-N9-C10 -176°; C8-N9-C10-C11 161°; C1 on C2 axial; C8 on C7 equatorial; C13 on C14 axial; C20 on C19 equatorial | 0.00 |
| 2 | C6-C7-C8-N9 176°; C7-C8-N9-C10 64°; C8-N9-C10-C11 60°; C1 on C2 axial; C8 on C7 equatorial; C13 on C14 axial; C20 on C19 equatorial | 0.00 |
| 3 | C6-C7-C8-N9 -68°; C7-C8-N9-C10 173°; C8-N9-C10-C11 62°; C1 on C2 axial; C8 on C7 equatorial; C13 on C14 axial; C20 on C19 equatorial | 0.62 |
| 4 | C6-C7-C8-N9 -61°; C7-C8-N9-C10 -47°; C8-N9-C10-C11 174°; C1 on C2 axial; C8 on C7 equatorial; C13 on C14 axial; C20 on C19 equatorial | 0.83 |
| 5 | C6-C7-C8-N9 -68°; C7-C8-N9-C10 176°; C8-N9-C10-C11 -69°; C1 on C2 axial; C8 on C7 equatorial; C13 on C14 axial; C20 on C19 equatorial | 1.66 |

C[C@H]1NCCC[C@H]1CN[C@@H]1CCC[C@@H]2CCCN[C@H]2C1

| conformer | shape | relative energy (kcal/mol) |
| --- | --- | --- |
| 1 | C6-C7-C8-N9 -62°; C7-C8-N9-C10 -53°; C8-N9-C10-C11 -59° | 0.00 |
| 2 | C6-C7-C8-N9 179°; C7-C8-N9-C10 101°; C8-N9-C10-C11 59°; C1 on C2 axial; C8 on C7 equatorial; C13 on C14 equatorial; C20 on C19 equatorial | 0.25 |
| 3 | C6-C7-C8-N9 -176°; C7-C8-N9-C10 -177°; C8-N9-C10-C11 -159° | 0.54 |
| 4 | C6-C7-C8-N9 54°; C7-C8-N9-C10 -169°; C8-N9-C10-C11 -63° | 0.76 |
| 5 | C6-C7-C8-N9 60°; C7-C8-N9-C10 -180°; C8-N9-C10-C11 -64°; hydrogen bond N9-H···N3 2.21 Å | 2.68 |